## Calculated bonds broken and formed (gas phase, 298.15 K, bond dissociation enthalpies in kcal/mol, from a machine-learned potential, ±0.5 kcal/mol)

C=CC1(CO)CC1 + O -> C=CO + OCC1CC1
Broken: C-C in C=CC1(CO)CC1 108.7, O-H in O 118.6
Formed: C-O in C=CO 109.7, C-H in OCC1CC1 107.4
ΔH = 227.3 - 217.1 = 10.2 kcal/mol